Conformers, computed (gas phase, atoms numbered as in the SMILES, hydrogens last, ±0.1 kcal/mol)

C=C/C=C(/C(=O)C(N)=O)c1ccncc1:

| conformer | shape | relative energy (kcal/mol) |
| --- | --- | --- |
| 1 | C1-C2-C3-C4 179°; C3-C4-C5-O6 -165°; C4-C5-C7-N8 -164°; C5-C7-N8-H20 -173°; C3-C4-C10-C11 118° | 0.00 |
| 2 | C1-C2-C3-C4 -179°; C3-C4-C5-O6 -171°; C4-C5-C7-N8 -167°; C5-C7-N8-H20 -8°; C3-C4-C10-C11 -89° | 0.34 |
| 3 | C1-C2-C3-C4 177°; C3-C4-C5-O6 -23°; C4-C5-C7-N8 163°; C5-C7-N8-H20 171°; C3-C4-C10-C11 122° | 1.25 |
| 4 | C1-C2-C3-C4 -32°; C3-C4-C5-O6 -161°; C4-C5-C7-N8 -164°; C5-C7-N8-H20 -172°; C3-C4-C10-C11 -64° | 4.19 |

C=C/C=C(\C(=O)C(N)=O)c1ccncc1:

| conformer | shape | relative energy (kcal/mol) |
| --- | --- | --- |
| 1 | C1-C2-C3-C4 -180°; C3-C4-C5-O6 -42°; C4-C5-C7-N8 166°; C5-C7-N8-H20 9°; C3-C4-C10-C11 140° | 0.00 |
| 2 | C1-C2-C3-C4 -177°; C3-C4-C5-O6 123°; C4-C5-C7-N8 172°; C5-C7-N8-H20 172°; C3-C4-C10-C11 -142° | 1.16 |

C=C/C=C(/C(=O)C1CC1)C(C)(C)C:

| conformer | shape | relative energy (kcal/mol) |
| --- | --- | --- |
| 1 | C1-C2-C3-C4 179°; C3-C4-C5-O6 -129°; C4-C5-C7-C8 152°; C3-C4-C10-C11 70° | 0.00 |
| 2 | C1-C2-C3-C4 -177°; C3-C4-C5-O6 -137°; C4-C5-C7-C8 151°; C3-C4-C10-C11 -142° | 0.09 |
| 3 | C1-C2-C3-C4 -58°; C3-C4-C5-O6 -134°; C4-C5-C7-C8 -141°; C3-C4-C10-C11 -143° | 3.92 |
| 4 | C1-C2-C3-C4 -76°; C3-C4-C5-O6 58°; C4-C5-C7-C8 144°; C3-C4-C10-C11 -159° | 5.60 |

C=C/C=C(\C(=O)C1CC1)C(C)(C)C:

| conformer | shape | relative energy (kcal/mol) |
| --- | --- | --- |
| 1 | C1-C2-C3-C4 -179°; C3-C4-C5-O6 -118°; C4-C5-C7-C8 -149°; C3-C4-C10-C11 -12° | 0.00 |
| 2 | C1-C2-C3-C4 -39°; C3-C4-C5-O6 120°; C4-C5-C7-C8 155°; C3-C4-C10-C11 -108° | 2.42 |
| 3 | C1-C2-C3-C4 180°; C3-C4-C5-O6 104°; C4-C5-C7-C8 38°; C3-C4-C10-C11 147° | 3.06 |

C=C/C=C(/C(=O)C1CC1)C(F)F:

| conformer | shape | relative energy (kcal/mol) |
| --- | --- | --- |
| 1 | C1-C2-C3-C4 179°; C3-C4-C5-O6 166°; C4-C5-C7-C8 140°; C3-C4-C10-F11 -59° | 0.00 |
| 2 | C1-C2-C3-C4 -179°; C3-C4-C5-O6 -166°; C4-C5-C7-C8 -135°; C3-C4-C10-F11 -58° | 0.02 |
| 3 | C1-C2-C3-C4 180°; C3-C4-C5-O6 7°; C4-C5-C7-C8 -145°; C3-C4-C10-F11 116° | 1.02 |
| 4 | C1-C2-C3-C4 178°; C3-C4-C5-O6 -23°; C4-C5-C7-C8 130°; C3-C4-C10-F11 -75° | 2.34 |
| 5 | C1-C2-C3-C4 -42°; C3-C4-C5-O6 22°; C4-C5-C7-C8 148°; C3-C4-C10-F11 -140° | 3.05 |

C=C/C=C(\C(=O)C1CC1)C(F)F:

| conformer | shape | relative energy (kcal/mol) |
| --- | --- | --- |
| 1 | C1-C2-C3-C4 -179°; C3-C4-C5-O6 -136°; C4-C5-C7-C8 155°; C3-C4-C10-F11 -117° | 0.00 |
| 2 | C1-C2-C3-C4 -180°; C3-C4-C5-O6 -24°; C4-C5-C7-C8 143°; C3-C4-C10-F11 -107° | 0.09 |
| 3 | C1-C2-C3-C4 180°; C3-C4-C5-O6 21°; C4-C5-C7-C8 156°; C3-C4-C10-F11 98° | 0.89 |
| 4 | C1-C2-C3-C4 178°; C3-C4-C5-O6 73°; C4-C5-C7-C8 146°; C3-C4-C10-F11 125° | 2.66 |